## Reaction thermochemistry, calculated (gas phase, 298.15 K, machine-learned potential, ±3 kJ/mol)

reaction: type | heat of reaction (kJ/mol) | ΔG (kJ/mol) | log10 K
- CN(C)CC=Cc1ccc(Cl)cc1 + O (water) → CN(C)CC(O)Cc1ccc(Cl)cc1: addition of water to the C=C bond | -44 | 7 | -1.2
- CN(C)CC=Cc1ccc(Cl)cc1 + ClCl (chlorine) → CN(C)CC=Cc1ccc(Cl)c(Cl)c1 + Cl (hydrogen chloride): chlorination of the aromatic ring | -114 | -111 | 19.5
- CN(C)CC=Cc1ccc(Cl)cc1 + O (water) → CN(C)CCC(O)c1ccc(Cl)cc1: addition of water to the C=C bond | -45 | 7 | -1.2
- CN(C)CC=Cc1ccc(Cl)cc1 + ClCl (chlorine) → CN(C)CC=Cc1ccc(Cl)cc1Cl + Cl (hydrogen chloride): chlorination of the aromatic ring | -119 | -115 | 20.1
- C=CCC1CCN=N1 + Cl (hydrogen chloride) → ClCCCC1CCN=N1: addition of hydrogen chloride to the C=C bond | -62 | -17 | 3.0
- C=CCC1CCN=N1 + ClCl (chlorine) → C=CCC1(Cl)CCN=N1 + Cl (hydrogen chloride): chlorination of a saturated carbon | -130 | -127 | 22.3
- C=CCC1CCN=N1 + Br (hydrogen bromide) → CC(Br)CC1CCN=N1: addition of hydrogen bromide to the C=C bond | -83 | -38 | 6.7
- C=CCC1CCN=N1 + ClCl (chlorine) → C=CCC1N=NCC1Cl + Cl (hydrogen chloride): chlorination of a saturated carbon | -121 | -119 | 20.8